Calculated conformers (gas phase, atoms numbered as in the SMILES, hydrogens last, ±0.004 eV)

NC[C@H]1C[C@@H]2CCC[C@]2(C(F)(F)F)CN1:

conformer	shape	relative energy (eV)
1	H16-N1-C2-C3 -78°; N1-C2-C3-C4 179°; C8-C9-C10-F11 53°; C2 on C3 equatorial; C6 on C5 axial; C8 on C9 equatorial; C10 on C9 axial	0.000
2	H16-N1-C2-C3 -69°; N1-C2-C3-C4 175°; C8-C9-C10-F11 -59°; C2 on C3 equatorial; C6 on C5 axial; C8 on C9 equatorial; C10 on C9 axial	0.006
3	H16-N1-C2-C3 155°; N1-C2-C3-C4 -71°; C8-C9-C10-F11 -62°; C2 on C3 equatorial; C6 on C5 axial; C8 on C9 equatorial; C10 on C9 axial	0.025
4	H16-N1-C2-C3 -67°; N1-C2-C3-C4 -68°; C8-C9-C10-F11 -179°; C2 on C3 equatorial; C6 on C5 axial; C8 on C9 equatorial; C10 on C9 axial	0.061
5	H16-N1-C2-C3 -60°; N1-C2-C3-C4 61°; C8-C9-C10-F11 61°; C2 on C3 equatorial; C6 on C5 axial; C8 on C9 equatorial; C10 on C9 axial	0.066

NC[C@H]1C[C@@H]2CCC[C@@]2(C(F)(F)F)CN1:

conformer	shape	relative energy (eV)
1	H16-N1-C2-C3 -73°; N1-C2-C3-C4 176°; C8-C9-C10-F11 76°; C2 on C3 axial; C6 on C5 equatorial; C8 on C9 equatorial; C10 on C9 axial	0.000
2	H16-N1-C2-C3 55°; N1-C2-C3-C4 61°; C8-C9-C10-F11 -172°; C2 on C3 axial; C6 on C5 equatorial; C8 on C9 equatorial; C10 on C9 axial	0.014
3	H16-N1-C2-C3 -76°; N1-C2-C3-C4 -71°; C8-C9-C10-F11 67°	0.037
4	H16-N1-C2-C3 -74°; N1-C2-C3-C4 177°; C8-C9-C10-F11 68°	0.038

CN[C@H]1[C@H](S(C)(=O)=O)[C@H]([N+](=O)[O-])CC[C@@H]1NO:

conformer	shape	relative energy (eV)
1	C1-N2-C3-C4 -63°; C3-C4-S5-C6 -28°; C4-C9-N10-O11 -19°; C14-C15-N16-O17 60°; C15-N16-O17-H34 126°; N2 on C3 equatorial; S5 on C4 equatorial; N10 on C9 axial; N16 on C15 equatorial	0.000
2	C1-N2-C3-C4 -52°; C3-C4-S5-C6 -39°; C4-C9-N10-O11 -19°; C14-C15-N16-O17 -67°; C15-N16-O17-H34 126°; N2 on C3 equatorial; S5 on C4 equatorial; N10 on C9 axial; N16 on C15 equatorial	0.001
3	C1-N2-C3-C4 130°; C3-C4-S5-C6 93°; C4-C9-N10-O11 163°; C14-C15-N16-O17 57°; C15-N16-O17-H34 128°; N2 on C3 equatorial; S5 on C4 equatorial; N10 on C9 axial; N16 on C15 equatorial	0.041
4	C1-N2-C3-C4 116°; C3-C4-S5-C6 -171°; C4-C9-N10-O11 -65°; C14-C15-N16-O17 72°; C15-N16-O17-H34 -127°; N2 on C3 equatorial; S5 on C4 equatorial; N10 on C9 axial; N16 on C15 equatorial; hydrogen bond N2-H···O8 2.20 Å	0.093
5	C1-N2-C3-C4 -69°; C3-C4-S5-C6 -41°; C4-C9-N10-O11 159°; C14-C15-N16-O17 -66°; C15-N16-O17-H34 -110°; N2 on C3 equatorial; S5 on C4 equatorial; N10 on C9 axial; N16 on C15 equatorial	0.130

CN[C@H]1[C@@H](S(C)(=O)=O)[C@H]([N+](=O)[O-])CC[C@H]1NO:

conformer	shape	relative energy (eV)
1	C1-N2-C3-C4 127°; C3-C4-S5-C6 -159°; C4-C9-N10-O11 -49°; C14-C15-N16-O17 179°; C15-N16-O17-H34 125°; N2 on C3 axial; S5 on C4 equatorial; N10 on C9 equatorial; N16 on C15 equatorial; hydrogen bond N2-H···O8 2.26 Å	0.000
2	C1-N2-C3-C4 156°; C3-C4-S5-C6 -163°; C4-C9-N10-O11 -51°; C14-C15-N16-O17 -75°; C15-N16-O17-H34 127°; N2 on C3 axial; S5 on C4 equatorial; N10 on C9 equatorial; N16 on C15 equatorial; hydrogen bond N2-H···O8 2.14 Å	0.093
3	C1-N2-C3-C4 92°; C3-C4-S5-C6 -150°; C4-C9-N10-O11 -45°; C14-C15-N16-O17 -71°; C15-N16-O17-H34 127°; N2 on C3 axial; S5 on C4 equatorial; N10 on C9 equatorial; N16 on C15 equatorial	0.136
4	C1-N2-C3-C4 123°; C3-C4-S5-C6 -161°; C4-C9-N10-O11 -51°; C14-C15-N16-O17 38°; C15-N16-O17-H34 61°; N2 on C3 axial; S5 on C4 equatorial; N10 on C9 equatorial; N16 on C15 equatorial; hydrogen bond N2-H···O8 2.22 Å; hydrogen bond O17-H···N2 1.99 Å	0.157
5	C1-N2-C3-C4 118°; C3-C4-S5-C6 81°; C4-C9-N10-O11 115°; C14-C15-N16-O17 -173°; C15-N16-O17-H34 56°; N2 on C3 axial; S5 on C4 equatorial; N10 on C9 equatorial; N16 on C15 equatorial	0.225

CN[C@H]1[C@@H](S(C)(=O)=O)[C@H]([N+](=O)[O-])CC[C@@H]1NO:

conformer	shape	relative energy (eV)
1	C1-N2-C3-C4 162°; C3-C4-S5-C6 -163°; C4-C9-N10-O11 -50°; C14-C15-N16-O17 73°; C15-N16-O17-H34 -130°; N2 on C3 axial; S5 on C4 equatorial; N10 on C9 equatorial; N16 on C15 axial; hydrogen bond N2-H···O7 2.16 Å	0.000
2	C1-N2-C3-C4 73°; C3-C4-S5-C6 -94°; C4-C9-N10-O11 -159°; C14-C15-N16-O17 -69°; C15-N16-O17-H34 126°; N2 on C3 equatorial; S5 on C4 axial; N10 on C9 axial; N16 on C15 equatorial	0.053
3	C1-N2-C3-C4 68°; C3-C4-S5-C6 -149°; C4-C9-N10-O11 -133°; C14-C15-N16-O17 77°; C15-N16-O17-H34 -126°; N2 on C3 equatorial; S5 on C4 axial; N10 on C9 axial; N16 on C15 equatorial; hydrogen bond N2-H···O8 2.06 Å	0.113
4	C1-N2-C3-C4 140°; C3-C4-S5-C6 -138°; C4-C9-N10-O11 -34°; C14-C15-N16-O17 71°; C15-N16-O17-H34 -130°; N2 on C3 axial; S5 on C4 equatorial; N10 on C9 equatorial; N16 on C15 axial	0.134
5	C1-N2-C3-C4 160°; C3-C4-S5-C6 -170°; C4-C9-N10-O11 142°; C14-C15-N16-O17 178°; C15-N16-O17-H34 -125°; hydrogen bond N2-H···O7 2.17 Å	0.140

O=C1OC[C@H](c2ccccc2)[C@H]1[SiH3]:

conformer	shape	relative energy (eV)
1	C4-C5-C6-C7 -61°	0.000
2	C4-C5-C6-C7 -41°	0.009